## Reaction energies (calculated, isolated molecules, 298.15 K, ±0.6 kcal/mol)

reaction: ΔH (kcal/mol)
NCC(O)C(O)CC=O + O (water) -> NCC(O)C(O)CC(O)O: -6.2
NCC(O)C(O)CC=O + [H][H] (hydrogen) -> NCC(O)C(O)CCO: -16.9
CC(N)C(=O)NCS + O (water) -> CC(N)C(=O)O (alanine) + NCS: 7.7
CC(N)C(=O)NCS + ClCl (chlorine) -> CC(N)(Cl)C(=O)NCS + Cl (hydrogen chloride): -31.6
COCC(=N)N(C)C + C (methane) -> CCOC + CN(C)C=N: 3.4
COCC(=N)N(C)C + [H][H] (hydrogen) -> COCC(N)N(C)C: -13.5
O=P(O)(O)CF + ClCl (chlorine) -> O=P(O)(O)C(F)Cl + Cl (hydrogen chloride): -26.6
O=C(O)CBS + C (methane) -> CCBS + O=CO (formic acid): 12.0
O=C(O)CBS + ClCl (chlorine) -> O=C(O)C(Cl)BS + Cl (hydrogen chloride): -21.9
OCCC(O)Br -> O=CCC(O)Br + [H][H] (hydrogen): 19.4
OCCC(O)Br -> OC=CCO + Br (hydrogen bromide): 17.5
CC(C)(C)C1CS1 + OO (hydrogen peroxide) -> CC(C)(C)C1CS1=O + O (water): -49.1
CC(C)(C)C1CS1 + C (methane) -> CC(C)C (isobutane) + CC1CS1: 5.1
O=C1C=CC=CC1Cl + CO (methanol) -> COC1(O)C=CC=CC1Cl: -7.1
O=C1C=CC=CC1Cl + O (water) -> O=C1C=CCC(O)C1Cl: -10.6
N#CCCC=N + O (water) -> N=CCCC(N)=O: -18.5
N#CCCC=N + C (methane) -> CC=N + CCC#N: 3.5
CS(=O)C=CC=CN + [H][H] (hydrogen) -> CS(=O)C=CCCN: -17.8
CS(=O)C=CC=CN + O (water) -> CS(=O)CC(O)C=CN: -7.2
NCc1coc(CO)n1 -> NCc1coc(C=O)n1 + [H][H] (hydrogen): 19.8
NCc1coc(CO)n1 + C (methane) -> CO (methanol) + Cc1nc(CN)co1: 3.5
COCNCOC + ClCl (chlorine) -> COCNCOCCl + Cl (hydrogen chloride): -33.2
COCNCOC + ClCl (chlorine) -> COCNC(Cl)OC + Cl (hydrogen chloride): -33.8